**Conformers (calculated, isolated molecules, atoms numbered as in the SMILES, hydrogens last, machine-learned potential, ±0.1 kcal/mol)**

CC(C)(C)[C@H]1[C@@H](N)CCC[C@]1(C)C(=O)O:

| conformer | shape | relative energy (kcal/mol) |
| --- | --- | --- |
| 1 | C1-C2-C5-C6 -85°; C5-C6-N7-H27 -64°; C10-C11-C13-O14 122°; C11-C13-O15-H38 180°; C2 on C5 equatorial; N7 on C6 axial; C12 on C11 axial; C13 on C11 equatorial | 0.00 |
| 2 | C1-C2-C5-C6 -177°; C5-C6-N7-H27 -66°; C10-C11-C13-O14 104°; C11-C13-O15-H38 176° | 1.40 |
| 3 | C1-C2-C5-C6 162°; C5-C6-N7-H27 -163°; C10-C11-C13-O14 -62°; C11-C13-O15-H38 -177°; C2 on C5 equatorial; N7 on C6 axial; C12 on C11 axial; C13 on C11 equatorial | 1.59 |
| 4 | C1-C2-C5-C6 64°; C5-C6-N7-H27 -164°; C10-C11-C13-O14 -79°; C11-C13-O15-H38 -176° | 2.67 |
| 5 | C1-C2-C5-C6 -84°; C5-C6-N7-H27 -67°; C10-C11-C13-O14 -57°; C11-C13-O15-H38 -1°; C2 on C5 equatorial; N7 on C6 axial; C12 on C11 axial; C13 on C11 equatorial | 4.29 |

CC(C)(C)[C@H]1[C@H](N)OCS[C@H]1[N+](=O)[O-]:

| conformer | shape | relative energy (kcal/mol) |
| --- | --- | --- |
| 1 | C1-C2-C5-C6 -45°; C5-C6-N7-H26 -178°; S10-C11-N12-O13 71°; C2 on C5 equatorial; N7 on C6 equatorial; N12 on C11 axial | 0.00 |
| 2 | C1-C2-C5-C6 -164°; C5-C6-N7-H26 54°; S10-C11-N12-O13 -177°; C2 on C5 axial; N7 on C6 axial; N12 on C11 equatorial | 4.52 |
| 3 | C1-C2-C5-C6 -33°; C5-C6-N7-H26 -179°; S10-C11-N12-O13 100° | 4.88 |

CC(C)(C)[C@H]1[C@@H](N)OCS[C@H]1[N+](=O)[O-]:

| conformer | shape | relative energy (kcal/mol) |
| --- | --- | --- |
| 1 | C1-C2-C5-C6 48°; C5-C6-N7-H26 56°; S10-C11-N12-O13 -109°; C2 on C5 equatorial; N7 on C6 axial; N12 on C11 axial; hydrogen bond N7-H···O14 2.04 Å | 0.00 |
| 2 | C1-C2-C5-C6 -72°; C5-C6-N7-H26 -114°; S10-C11-N12-O13 -109°; C2 on C5 equatorial; N7 on C6 axial; N12 on C11 axial; hydrogen bond N7-H···O14 2.03 Å | 3.45 |
| 3 | C1-C2-C5-C6 -77°; C5-C6-N7-H26 70°; S10-C11-N12-O13 -93°; hydrogen bond N7-H···O14 2.07 Å | 4.80 |
| 4 | C1-C2-C5-C6 -44°; C5-C6-N7-H26 -170°; S10-C11-N12-O13 -175°; C2 on C5 equatorial; N7 on C6 axial; N12 on C11 axial | 5.50 |
| 5 | C1-C2-C5-C6 -157°; C5-C6-N7-H26 69°; S10-C11-N12-O13 -1°; C2 on C5 axial; N7 on C6 equatorial; N12 on C11 equatorial | 5.93 |

CC(C)(C)[C@@H]1[C@@H](N)OCS[C@H]1[N+](=O)[O-]:

| conformer | shape | relative energy (kcal/mol) |
| --- | --- | --- |
| 1 | C1-C2-C5-C6 174°; C5-C6-N7-H26 -177°; S10-C11-N12-O13 41°; C2 on C5 axial; N7 on C6 axial; N12 on C11 axial; hydrogen bond N7-H···O13 2.13 Å | 0.00 |
| 2 | C1-C2-C5-C6 47°; C5-C6-N7-H26 -46°; S10-C11-N12-O13 -178°; C2 on C5 axial; N7 on C6 axial; N12 on C11 axial | 0.94 |
| 3 | C1-C2-C5-C6 -48°; C5-C6-N7-H26 59°; S10-C11-N12-O13 -173° | 1.30 |

CC(C)(C)[C@H]1[C@H](/N=C/n2ccnc2)CC[C@]2(C)CCS[C@H]12:

| conformer | shape | relative energy (kcal/mol) |
| --- | --- | --- |
| 1 | C1-C2-C5-C6 -42°; C5-C6-N7-C8 136°; N7-C8-N9-C10 0°; C2 on C5 equatorial; N7 on C6 equatorial; C17 on C16 equatorial; C18 on C16 axial; S20 on C21 equatorial | 0.00 |
| 2 | C1-C2-C5-C6 -55°; C5-C6-N7-C8 120°; N7-C8-N9-C10 -1° | 0.93 |
| 3 | C1-C2-C5-C6 76°; C5-C6-N7-C8 135°; N7-C8-N9-C10 1° | 1.46 |
| 4 | C1-C2-C5-C6 66°; C5-C6-N7-C8 120°; N7-C8-N9-C10 180° | 1.60 |
| 5 | C1-C2-C5-C6 151°; C5-C6-N7-C8 134°; N7-C8-N9-C10 -1° | 1.69 |

CC(C)(C)[C@H]1[C@H](/N=C/n2ccnc2)CC[C@@]2(C)CCS[C@@H]12:

| conformer | shape | relative energy (kcal/mol) |
| --- | --- | --- |
| 1 | C1-C2-C5-C6 -163°; C5-C6-N7-C8 133°; N7-C8-N9-C10 0°; C2 on C5 equatorial; N7 on C6 equatorial; C17 on C16 axial; C18 on C16 equatorial; S20 on C21 axial | 0.00 |
| 2 | C1-C2-C5-C6 80°; C5-C6-N7-C8 133°; N7-C8-N9-C10 179°; C2 on C5 equatorial; N7 on C6 equatorial; C17 on C16 axial; C18 on C16 equatorial; S20 on C21 axial | 0.66 |
| 3 | C1-C2-C5-C6 -162°; C5-C6-N7-C8 -119°; N7-C8-N9-C10 0°; C2 on C5 equatorial; N7 on C6 equatorial; C17 on C16 axial; C18 on C16 equatorial; S20 on C21 axial | 2.43 |